Calculated electron affinities of radicals (isolated molecules, 298.15 K, from a machine-learned potential, ±0.4 kcal/mol)

| radical | anion | electron affinity (kcal/mol) |
| --- | --- | --- |
| CC(N)(C#N)C[NH] | CC(N)(C#N)C[NH-] | 36.9 |
| CC([NH])(C#N)CN | CC([NH-])(C#N)CN | 43.1 |